Acidities, computed (isolated molecules, 298.15 K, machine-learned potential, ±0.02 eV)

**O=CNC(=O)O**

ion formed: atom; deprotonation enthalpy (eV)
O=CNC(=O)[O-]: O; 14.210
O=C[N-]C(=O)O: N; 14.551

**O=C(O)c1cocc1F**

O=C([O-])c1cocc1F: O; 14.642

**CC(=O)N1CCNCC1**

[CH2-]C(=O)N1CCNCC1: C; 16.216
CC(=O)N1CC[N-]CC1: N; 16.523